# Reaction enthalpies from bond strengths, computed (isolated molecules, 298.15 K, bond dissociation enthalpies in kJ/mol, machine-learned potential, ±2 kJ/mol)

C#CCNc1cccc(C)c1 + chloromethane (CCl) -> ethane (CC) + C#CCNc1cccc(Cl)c1
Broken: C-C in C#CCNc1cccc(C)c1 430.7, C-Cl in chloromethane (CCl) 349.7
Formed: C-C in ethane (CC) 376.5, C-Cl in C#CCNc1cccc(Cl)c1 406.1
ΔH = 780.4 - 782.6 = -2.2 kJ/mol